Proton affinities, computed (isolated molecules, 298.15 K, ±0.5 kcal/mol)

C=CCCOS(=O)(=O)O:

ion formed             atom  proton affinity (kcal/mol)
C=CCCOS(=O)(O)=[OH+]   O     186.9
C=CCC[OH+]S(=O)(=O)O   O     174.9
C=CCCOS(=O)(=O)[OH2+]  O     173.6

C=CCOS(=O)(=O)O:

ion formed            atom  proton affinity (kcal/mol)
C=CCOS(=O)(O)=[OH+]   O     182.6
C=CC[OH+]S(=O)(=O)O   O     169.8
C=CCOS(=O)(=O)[OH2+]  O     168.0

CC#CCOS(=O)(=O)O:

ion formed             atom  proton affinity (kcal/mol)
CC#CCOS(=O)(O)=[OH+]   O     184.0
CC#CCOS(=O)(=O)[OH2+]  O     170.7
CC#CC[OH+]S(=O)(=O)O   O     169.4

CC(=O)CCOS(=O)(=O)O:

ion formed               atom  proton affinity (kcal/mol)
CC(=[OH+])CCOS(=O)(=O)O  O     197.7

CC(=O)COS(=O)(=O)O:

ion formed              atom  proton affinity (kcal/mol)
CC(=[OH+])COS(=O)(=O)O  O     190.3

CC(C)(C)COS(=O)(=O)O:

ion formed                 atom  proton affinity (kcal/mol)
CC(C)(C)COS(=O)(O)=[OH+]   O     183.5
CC(C)(C)C[OH+]S(=O)(=O)O   O     171.7
CC(C)(C)COS(=O)(=O)[OH2+]  O     168.1